# Enthalpies of isomers (computed, isolated molecules, 298.15 K)

## C10H14N4O2S (±0.012 eV)

isomer: enthalpy above the lowest of these (eV)
CC(=O)Nc1scc2c1CCN[C@H]2N/C=N\O: 0.000
CC(=O)Nc1scc2c1CCN[C@H]2N/C=N/O: 0.068

## C8H12F3NO2 (±0.03 eV)

CC(=O)OC1CCN(C(F)(F)F)CC1: 0.000
CC(C)(C)[C@H]1C(=O)N[C@@H]1OC(F)(F)F: 0.455
CC(=O)ON1CCC(C(F)(F)F)CC1: 1.432
C[C@H]1C[C@H](/C=N/O)[C@@H](OC(F)(F)F)C1: 2.018

## C8H16N2O3 (±0.01 eV)

C[C@H](CO)O[C@H]1C[C@H](C(N)=O)CN1: 0.000
C[C@H](CO)O[C@H]1C[C@@H](C(N)=O)CN1: 0.079
C[C@H](CO)O[C@@H]1C[C@H](C(N)=O)CN1: 0.081
C[C@H](CO)O[C@@H]1C[C@@H](C(N)=O)CN1: 0.089

## C7H11NO3 (±0.009 eV)

NCC/C=C/C(=O)CC(=O)O: 0.000
NCC/C=C\C(=O)CC(=O)O: 0.020

## C7H16N2S (±0.009 eV)

CS[C@H]1CCC[C@H](CN)N1: 0.000
CS[C@H]1CCC[C@@H](CN)N1: 0.086

## C7H12O2 (±0.018 eV)

CO[C@H]1O[C@@H]1C1CCC1: 0.000
C1CC(C2COOC2)C1: 1.377

## C7H10F3NO (±0.01 eV)

CC(C)/C=N/C(=O)CC(F)(F)F: 0.000
CC(C)/C=N\C(=O)CC(F)(F)F: 0.035

## C6H17NOSSi (±0.009 eV)

C[S@](=O)[C@@H](N)C[Si](C)(C)C: 0.000
C[S@](=O)[C@H](N)C[Si](C)(C)C: 0.007